Geometry, computed (isolated molecules, Å, at the energy minimum)

30
C12H14N2O2
H -0.68 -2.75 0.34
C 1.02 -0.78 -0.50
H 1.32 -1.78 -0.23
H -2.86 -1.95 3.97
C -0.42 1.15 -0.48
H -2.84 -2.47 1.51
H -1.12 -1.65 3.92
C -0.78 -2.08 1.20
C 0.22 3.11 -1.73
C 1.88 -0.02 -1.35
H 0.94 3.61 -2.37
C -1.57 1.86 -0.10
C -0.13 -0.19 -0.06
H 0.17 -2.08 1.75
H -2.23 -0.58 3.06
C -1.92 -2.49 2.09
C 3.87 0.04 -2.59
O -1.04 -0.76 0.74
C -2.04 -1.62 3.33
C -1.74 3.14 -0.56
H -1.75 -3.53 2.38
O 2.99 -0.68 -1.73
H 4.23 0.95 -2.10
H -2.31 1.40 0.55
H 4.69 -0.64 -2.79
C 0.51 1.78 -1.32
H -2.61 3.72 -0.28
H 3.37 0.32 -3.51
N 1.67 1.20 -1.76
N -0.85 3.77 -1.37

Structure: CCCOc1cc(OC)nc2cnccc12